Tautomers, computed (isolated molecules, 298.15 K, ±0.4 kcal/mol)

{"tautomer_a": "COC(=O)NCC(C)=O", "tautomer_b": "COC(=O)NC=C(C)O", "delta_h_a_to_b_kcal_per_mol": 7.3, "delta_g_a_to_b_kcal_per_mol": 8.9}
{"tautomer_a": "COC(=O)NCC(C)=O", "tautomer_b": "COC(O)=NC=C(C)O", "delta_h_a_to_b_kcal_per_mol": 23.0, "delta_g_a_to_b_kcal_per_mol": 24.3}
{"tautomer_a": "COC(=O)NCC(C)=O", "tautomer_b": "C=C(O)CNC(=O)OC", "delta_h_a_to_b_kcal_per_mol": 10.5, "delta_g_a_to_b_kcal_per_mol": 12.1}
{"tautomer_a": "COC(=O)NCC(C)=O", "tautomer_b": "COC(O)=NCC(C)=O", "delta_h_a_to_b_kcal_per_mol": 19.3, "delta_g_a_to_b_kcal_per_mol": 21.1}
{"tautomer_a": "COC(=O)NCC(C)C", "tautomer_b": "COC(O)=NCC(C)C", "delta_h_a_to_b_kcal_per_mol": 19.3, "delta_g_a_to_b_kcal_per_mol": 19.7}